Bonds broken and formed, calculated (isolated molecules, 298.15 K, bond dissociation enthalpies in kJ/mol, ±3 kJ/mol):

C=Cc1ccnc(-c2ccccc2)c1 + F -> Fc1ccccc1 + C=Cc1ccncc1; broken C-C in C=Cc1ccnc(-c2ccccc2)c1 477.8, F-H in F 570.3; formed C-F in Fc1ccccc1 529.5, C-H in C=Cc1ccncc1 449.2; ΔH 1048.1 - 978.7 = 69.4 kJ/mol